Conformers, computed (gas phase, atoms numbered as in the SMILES, hydrogens last, ±0.1 kcal/mol)

**Cc1ccc(CN(C)C(=O)CCN)cc1**

conformer,shape,energy above the lowest (kcal/mol)
1,C4-C5-C6-N7 106°; C5-C6-N7-C8 -70°; C6-N7-C9-O10 4°; N7-C9-C11-C12 -175°; C9-C11-C12-N13 66°; hydrogen bond N13-H···O10 2.29 Å,0.00
2,C4-C5-C6-N7 -34°; C5-C6-N7-C8 -74°; C6-N7-C9-O10 -174°; N7-C9-C11-C12 -168°; C9-C11-C12-N13 64°,0.05
3,C4-C5-C6-N7 -38°; C5-C6-N7-C8 -73°; C6-N7-C9-O10 -174°; N7-C9-C11-C12 -166°; C9-C11-C12-N13 62°,0.07
4,C4-C5-C6-N7 117°; C5-C6-N7-C8 -74°; C6-N7-C9-O10 -1°; N7-C9-C11-C12 -172°; C9-C11-C12-N13 64°,0.89
5,C4-C5-C6-N7 -114°; C5-C6-N7-C8 75°; C6-N7-C9-O10 0°; N7-C9-C11-C12 177°; C9-C11-C12-N13 66°; hydrogen bond N13-H···O10 2.30 Å,1.00

**Cc1ccc(CN(C)C(=O)CS(C)(=O)=O)cc1**

conformer,shape,energy above the lowest (kcal/mol)
1,C4-C5-C6-N7 23°; C5-C6-N7-C8 -105°; C6-N7-C9-O10 174°; N7-C9-C11-S12 98°; C9-C11-S12-C13 65°,0.00
2,C4-C5-C6-N7 84°; C5-C6-N7-C8 78°; C6-N7-C9-O10 -4°; N7-C9-C11-S12 -89°; C9-C11-S12-C13 -52°,0.23
3,C4-C5-C6-N7 109°; C5-C6-N7-C8 -70°; C6-N7-C9-O10 5°; N7-C9-C11-S12 -92°; C9-C11-S12-C13 -60°,0.37
4,C4-C5-C6-N7 -103°; C5-C6-N7-C8 72°; C6-N7-C9-O10 -6°; N7-C9-C11-S12 91°; C9-C11-S12-C13 61°,0.40
5,C4-C5-C6-N7 111°; C5-C6-N7-C8 -46°; C6-N7-C9-O10 -172°; N7-C9-C11-S12 -100°; C9-C11-S12-C13 -63°,0.58

**C#C/C=N\C(=O)CC#C**

conformer,shape,energy above the lowest (kcal/mol)
1,C3-N4-C5-O6 -80°; N4-C5-C7-C8 -51°,0.00
2,C3-N4-C5-O6 -88°; N4-C5-C7-C8 177°,0.73
3,C3-N4-C5-O6 88°; N4-C5-C7-C8 -173°,0.74

**C#C/C=N\C(=O)CCC#C**

conformer,shape,energy above the lowest (kcal/mol)
1,C3-N4-C5-O6 -88°; N4-C5-C7-C8 176°; C5-C7-C8-C9 179°,0.00
2,C3-N4-C5-O6 -87°; N4-C5-C7-C8 -174°; C5-C7-C8-C9 75°,0.76
3,C3-N4-C5-O6 -81°; N4-C5-C7-C8 -169°; C5-C7-C8-C9 74°,0.79
4,C3-N4-C5-O6 -86°; N4-C5-C7-C8 163°; C5-C7-C8-C9 -73°,1.03
5,C3-N4-C5-O6 -81°; N4-C5-C7-C8 96°; C5-C7-C8-C9 180°,1.79